# Isomers, calculated (isolated molecules, 298.15 K, ±1 kJ/mol)

## C3H5FO

| isomer | ΔH relative to the lowest isomer listed (kJ/mol) |
| --- | --- |
| C[C@H]1O[C@@H]1F | 59 |
| O/C=C\CF | 32 |
| O=CCCF | 0 |

## C7H7F2NO4

| isomer | ΔH relative to the lowest isomer listed (kJ/mol) |
| --- | --- |
| O=C(O)C[C@H]1C(=O)NC(=O)[C@H]1C(F)F | 12 |
| O=C(O)C[C@H]1C(=O)NC(=O)[C@@H]1C(F)F | 0 |

## C9H19NO2Si

| isomer | ΔH relative to the lowest isomer listed (kJ/mol) |
| --- | --- |
| CN(/C=C\CC(=O)O)C[Si](C)(C)C | 8 |
| CN(/C=C/CC(=O)O)C[Si](C)(C)C | 0 |